## Conformers, computed (isolated molecules, atoms numbered as in the SMILES, hydrogens last, from a machine-learned potential, ±0.1 kcal/mol)

### CC(=O)N1CCC(Cc2ccccc2)CC1

conformer  shape                                                 ΔE (kcal/mol)
1          C1-C2-N4-C5 7°; C6-C7-C8-C9 -60°; C7-C8-C9-C10 -74°   0.00
2          C1-C2-N4-C5 175°; C6-C7-C8-C9 62°; C7-C8-C9-C10 76°   0.13
3          C1-C2-N4-C5 -174°; C6-C7-C8-C9 63°; C7-C8-C9-C10 91°  0.87
4          C1-C2-N4-C5 -1°; C6-C7-C8-C9 -59°; C7-C8-C9-C10 104°  4.80

### C=CO[C@@H](/C=C/O)C1CCC1

conformer  shape                                                                                    ΔE (kcal/mol)
1          C1-C2-O3-C4 174°; C2-O3-C4-C5 69°; O3-C4-C5-C6 -121°; C5-C6-O7-H18 0°; O3-C4-C8-C9 170°  0.00
2          C1-C2-O3-C4 -7°; C2-O3-C4-C5 82°; O3-C4-C5-C6 8°; C5-C6-O7-H18 -1°; O3-C4-C8-C9 54°      0.33
3          C1-C2-O3-C4 174°; C2-O3-C4-C5 69°; O3-C4-C5-C6 -120°; C5-C6-O7-H18 0°; O3-C4-C8-C9 165°  0.54
4          C1-C2-O3-C4 0°; C2-O3-C4-C5 77°; O3-C4-C5-C6 -130°; C5-C6-O7-H18 0°; O3-C4-C8-C9 -71°    0.55
5          C1-C2-O3-C4 -8°; C2-O3-C4-C5 82°; O3-C4-C5-C6 8°; C5-C6-O7-H18 176°; O3-C4-C8-C9 -52°    0.98

### C=CO[C@@H](/C=C\O)C1CCC1

conformer  shape                                                                                   ΔE (kcal/mol)
1          C1-C2-O3-C4 -4°; C2-O3-C4-C5 77°; O3-C4-C5-C6 33°; C5-C6-O7-H18 -6°; O3-C4-C8-C9 171°   0.00
2          C1-C2-O3-C4 -5°; C2-O3-C4-C5 77°; O3-C4-C5-C6 29°; C5-C6-O7-H18 -5°; O3-C4-C8-C9 -69°   0.31
3          C1-C2-O3-C4 -179°; C2-O3-C4-C5 73°; O3-C4-C5-C6 33°; C5-C6-O7-H18 -8°; O3-C4-C8-C9 66°  0.71
4          C1-C2-O3-C4 0°; C2-O3-C4-C5 155°; O3-C4-C5-C6 25°; C5-C6-O7-H18 -8°; O3-C4-C8-C9 -68°   1.08
5          C1-C2-O3-C4 10°; C2-O3-C4-C5 141°; O3-C4-C5-C6 14°; C5-C6-O7-H18 -4°; O3-C4-C8-C9 47°   1.51

### COC(=O)[C@@H]1CCC[C@@H]2CCC[C@@H]2C1

conformer  shape                              ΔE (kcal/mol)
1          C1-O2-C3-O4 -1°; O2-C3-C5-C6 -76°  0.00
2          C1-O2-C3-O4 2°; O2-C3-C5-C6 -149°  0.07
3          C1-O2-C3-O4 0°; O2-C3-C5-C6 69°    0.47
4          C1-O2-C3-O4 -2°; O2-C3-C5-C6 -82°  1.11
5          C1-O2-C3-O4 1°; O2-C3-C5-C6 -172°  1.75